**Computed isomers of C3H4ClF2N (isolated molecules, 298.15 K, from a machine-learned potential, ±0.3 kcal/mol)**

isomer: enthalpy above the lowest of these (kcal/mol)
FC(F)C/N=C\Cl: 0.0
FC(F)[C@@H]1N[C@H]1Cl: 15.5